Geometry and vibrations (computed, isolated molecules, Å, at the energy minimum)

O/N=C\[C@@]12COCC[C@@H]1C2, C7H11NO2:

21
O/N=C\[C@@]12COCC[C@@H]1C2 C7H11NO2
H -0.52 0.35 -1.89
C 1.73 0.92 0.54
H -2.53 -1.66 -0.07
H 1.62 1.32 -1.56
C -0.32 0.68 -0.88
C 0.98 1.44 -0.68
C 0.03 -0.36 1.46
H 0.78 2.50 -0.56
C -1.46 -1.52 -0.22
N -0.89 -2.53 -0.75
H 0.77 -3.12 -1.33
H -0.62 -0.41 2.34
O 0.85 0.77 1.65
H -1.41 1.82 0.68
C -1.53 1.04 -0.06
H -2.50 0.99 -0.53
C -0.81 -0.25 0.20
O 0.48 -2.30 -0.93
H 2.19 -0.04 0.32
H 0.64 -1.26 1.41
H 2.51 1.62 0.85

Vibrational wavenumbers, cm⁻¹: 70, 92, 156, 211, 236, 346, 389, 404, 432, 448, 505, 572, 586, 726, 779, 803, 851, 871, 908, 929, 940, 963, 995, 1018, 1067, 1084, 1128, 1130, 1145, 1158, 1261, 1264, 1289, 1317, 1330, 1338, 1372, 1374, 1387, 1423, 1433, 1487, 1497, 1505, 1514, 1693, 3007, 3018, 3045, 3091, 3093, 3112, 3129, 3165, 3173, 3224, 3840
Zero-point energy: 468 kJ/mol
Entropy at 298.15 K (vibrations below 60 cm^-1 counted as 60): 389.2 J/(mol K)
Rotational constants (GHz): 2.128, 1.131, 1.051

O/N=C/[C@@H]1[C@H](B(O)O)O[C@H]2CCCN[C@H]3CCN[C@@]321, C11H20BN3O4:

39
O/N=C/[C@@H]1[C@H](B(O)O)O[C@H]2CCCN[C@H]3CCN[C@@]321 C11H20BN3O4
C -1.31 0.06 -1.81
H -1.67 0.54 1.78
C 1.83 -2.56 1.01
H -2.27 1.77 -0.13
C 0.48 1.76 -1.24
O -2.03 -0.89 -0.97
O -2.73 1.59 -3.26
H 2.82 -0.77 0.92
C 0.41 -3.11 0.90
C -0.07 1.83 1.79
H 1.81 1.10 2.67
H -3.32 2.34 -3.26
N -1.08 0.99 1.09
B -2.30 1.31 -2.00
C 0.87 -0.33 1.31
H 2.75 3.37 -2.27
H 2.47 -3.07 0.29
H -0.13 -2.95 1.84
H 0.49 -4.20 0.80
H 0.81 -0.29 -1.41
H -1.09 -0.42 -2.76
N 1.90 -1.13 0.70
C -1.20 -1.29 0.10
C 1.27 1.08 1.72
O -2.70 2.07 -0.96
H -0.15 2.60 -0.97
H -1.85 -1.50 0.96
H 1.92 1.51 0.96
C 0.01 0.36 -1.05
O 1.89 3.34 -1.83
H -1.18 -3.29 -0.55
H 0.20 -2.38 -1.13
N 1.63 1.97 -1.75
H 0.46 -0.82 2.21
C -0.43 -2.56 -0.25
H 2.21 -2.79 2.01
H -0.01 2.81 1.32
H -0.39 1.99 2.82
C -0.33 -0.07 0.39

Vibrational wavenumbers, cm⁻¹: 49, 60, 68, 80, 128, 137, 146, 188, 203, 216, 224, 244, 261, 270, 292, 324, 337, 356, 403, 406, 432, 458, 502, 530, 531, 544, 593, 612, 662, 698, 713, 733, 748, 763, 800, 827, 841, 876, 899, 933, 944, 957, 960, 969, 974, 980, 1000, 1028, 1044, 1054, 1055, 1091, 1108, 1111, 1129, 1138, 1156, 1165, 1185, 1202, 1211, 1228, 1246, 1253, 1267, 1272, 1284, 1293, 1296, 1308, 1318, 1329, 1340, 1350, 1364, 1373, 1384, 1392, 1405, 1411, 1423, 1444, 1456, 1473, 1490, 1496, 1504, 1507, 1523, 1529, 1694, 2934, 2964, 3007, 3033, 3046, 3051, 3060, 3063, 3068, 3085, 3098, 3103, 3106, 3121, 3128, 3416, 3508, 3560, 3843, 3847
Zero-point energy: 875 kJ/mol
Entropy at 298.15 K (vibrations below 60 cm^-1 counted as 60): 550.2 J/(mol K)
Rotational constants (GHz): 0.508, 0.346, 0.274